Computed heats of reaction (gas phase, 298.15 K, ±3 kJ/mol)

reaction	type	reaction enthalpy (kJ/mol)	Gibbs energy of reaction (kJ/mol)
ClCOc1ccc(-n2cccc2)cc1 + Cl = COc1ccc(-n2cccc2)cc1 + ClCl	reverse of the chlorination of a saturated carbon	125.9	122.5
COc1ccc(-n2ccc(Cl)c2)cc1 + Cl = COc1ccc(-n2cccc2)cc1 + ClCl	reverse of the chlorination of the aromatic ring	114.6	112.2
COc1ccc(-n2cccc2[N+](=O)[O-])cc1 + O = COc1ccc(-n2cccc2)cc1 + O[N+](=O)[O-]	reverse of the nitration of the aromatic ring with nitric acid	110.6	103.9
COc1ccc(-n2cccc2)cc1[N+](=O)[O-] + O = COc1ccc(-n2cccc2)cc1 + O[N+](=O)[O-]	reverse of the nitration of the aromatic ring with nitric acid	100.1	94.7
COc1ccc(-n2cccc2)c(Cl)c1 + Cl = COc1ccc(-n2cccc2)cc1 + ClCl	reverse of the chlorination of the aromatic ring	112.6	110.2